**Geometry and vibrations, computed (isolated molecules, Å, at the energy minimum)**

CSCC(=O)CCO, C5H10O2S:

18
C5H10O2S
H 1.09 0.15 1.52
H 0.98 -2.17 0.56
H -0.22 1.69 -2.93
O -0.82 -2.63 1.47
S 0.88 2.09 -0.83
H -0.70 2.11 0.91
C -0.58 0.07 0.21
C 0.67 1.30 -2.43
C -0.65 1.56 -0.03
H -0.45 -0.12 2.31
H -1.50 1.80 -0.65
H 0.95 -2.19 2.32
H 0.59 0.22 -2.34
C 0.39 -1.90 1.44
O -1.07 -0.70 -0.59
H 1.55 1.55 -3.02
H -1.27 -2.43 0.65
C 0.15 -0.40 1.44

Vibrational wavenumbers, cm⁻¹: 42, 59, 90, 152, 170, 179, 241, 283, 349, 447, 534, 547, 597, 715, 763, 773, 887, 901, 966, 985, 1000, 1066, 1101, 1108, 1205, 1224, 1235, 1277, 1364, 1399, 1401, 1433, 1448, 1458, 1473, 1490, 1513, 1747, 3024, 3034, 3051, 3069, 3084, 3108, 3138, 3144, 3154, 3803
Zero-point energy: 390.2 kJ/mol
Entropy at 298.15 K (vibrations below 60 cm^-1 counted as 60): 412.4 J/(mol K)
Rotational constants (GHz): 3.632, 0.849, 0.804

C[Si](C)(C)[C@H](O)CC(=O)CC1CC1, C10H20O2Si:

33
C10H20O2Si
H -0.71 -5.01 1.25
C 1.79 -3.14 0.15
H -1.44 3.96 -1.28
C -0.86 -3.08 -1.40
H -0.15 -0.08 -1.10
H -1.47 5.15 0.10
C -0.87 4.53 -0.55
H 0.48 2.36 -1.47
Si -0.05 -2.84 0.27
H -0.37 -2.49 -2.17
H 1.36 -0.16 -0.20
H 2.29 -2.93 1.10
C 0.28 -0.01 -0.09
O -1.75 -0.88 0.91
C -0.33 -1.05 0.83
C -0.81 -3.97 1.54
H 0.11 -0.92 1.82
H -1.88 -0.02 1.33
C 0.06 1.41 0.39
H -0.34 -3.84 2.51
O -0.61 1.66 1.37
H 1.81 2.35 -0.34
H 0.81 5.99 -0.58
H 0.83 4.79 -1.95
H 0.57 4.12 1.06
H 2.26 -2.51 -0.62
C 0.49 5.03 -0.96
H -1.87 -3.74 1.65
H 2.00 -4.18 -0.11
C 0.73 2.51 -0.42
H -1.91 -2.78 -1.35
H -0.81 -4.12 -1.70
C 0.36 3.89 0.02

Vibrational wavenumbers, cm⁻¹: 19, 26, 46, 70, 78, 85, 129, 136, 149, 155, 167, 174, 194, 210, 234, 257, 314, 336, 360, 378, 437, 491, 552, 603, 658, 678, 700, 705, 729, 763, 772, 776, 789, 836, 850, 865, 866, 880, 890, 912, 959, 994, 1037, 1053, 1070, 1077, 1094, 1132, 1149, 1181, 1201, 1225, 1235, 1277, 1285, 1286, 1293, 1311, 1348, 1386, 1402, 1434, 1437, 1457, 1460, 1461, 1462, 1469, 1472, 1477, 1479, 1522, 1760, 2975, 3015, 3022, 3026, 3029, 3031, 3055, 3066, 3108, 3109, 3109, 3112, 3120, 3123, 3142, 3148, 3184, 3229, 3243, 3776
Zero-point energy: 740.3 kJ/mol
Entropy at 298.15 K (vibrations below 60 cm^-1 counted as 60): 565.6 J/(mol K)
Rotational constants (GHz): 1.650, 0.263, 0.252

C[Si](C)(C)[C@H](O)CC(=O)CCCO, C9H20O3Si:

33
C9H20O3Si
H 0.38 4.38 -0.47
H 1.78 1.29 1.14
O -1.19 -3.89 2.02
C -2.16 1.61 -1.87
H 0.41 2.80 -3.65
C 0.71 2.14 -2.83
H 0.76 1.13 -3.23
H -1.98 -3.89 2.57
H -2.84 1.60 -1.02
O 1.11 -0.58 1.94
C 1.13 -3.39 1.91
C 0.24 -0.27 -0.26
O 1.51 1.72 0.32
H -0.94 4.69 -1.60
H 1.72 2.42 -2.52
H -0.32 -2.38 3.15
C -0.10 -3.39 2.80
C -0.59 4.03 -0.81
H -1.29 4.12 0.03
Si -0.47 2.27 -1.40
H 1.96 -2.99 2.49
H -0.45 1.37 0.90
H -2.10 0.60 -2.27
C 0.20 1.22 0.03
H 1.80 -2.69 -0.02
H -0.76 -0.66 -0.49
H -2.61 2.24 -2.65
C 0.93 -2.58 0.65
H 0.86 -0.48 -1.14
H 0.07 -4.03 3.67
H 1.37 -4.42 1.64
H 0.07 -2.93 0.08
C 0.79 -1.09 0.89

Vibrational wavenumbers, cm⁻¹: 21, 25, 47, 63, 72, 86, 140, 141, 153, 159, 170, 174, 190, 200, 214, 247, 270, 276, 310, 337, 377, 430, 486, 494, 539, 607, 654, 679, 698, 705, 717, 747, 764, 785, 841, 864, 867, 873, 893, 907, 946, 1022, 1044, 1074, 1093, 1098, 1130, 1160, 1188, 1231, 1251, 1280, 1286, 1287, 1293, 1308, 1327, 1378, 1393, 1399, 1414, 1437, 1452, 1457, 1461, 1461, 1462, 1469, 1472, 1477, 1479, 1536, 1754, 2980, 3019, 3024, 3025, 3028, 3029, 3034, 3056, 3063, 3072, 3093, 3107, 3107, 3109, 3110, 3112, 3119, 3121, 3782, 3861
Zero-point energy: 739.3 kJ/mol
Entropy at 298.15 K (vibrations below 60 cm^-1 counted as 60): 577.4 J/(mol K)
Rotational constants (GHz): 1.348, 0.276, 0.261

C[Si](C)(C)[C@H](O)CC(=O)CCN, C8H19NO2Si:

31
C8H19NO2Si
H 0.79 -2.10 -0.56
H -3.06 -0.91 0.96
N -1.70 -2.00 3.87
H 1.55 -0.21 0.41
H 3.82 0.94 -1.20
H -2.01 -2.62 4.60
H 1.63 3.66 -1.32
H 0.20 3.09 -0.46
H 0.33 0.22 -3.58
C 3.17 0.90 -2.07
H -0.79 -2.32 3.58
Si 1.40 1.22 -1.60
H -3.63 -1.94 3.10
C 1.24 2.85 -0.70
H -1.29 0.06 -0.66
C 0.85 -0.17 -0.43
C -2.61 -2.07 2.73
H -0.63 0.96 0.68
C -0.96 -1.09 1.09
C -0.55 0.02 0.14
H -0.74 1.42 -2.86
H 0.63 1.94 -3.84
H -2.34 0.01 2.26
H -2.57 -3.03 2.20
C 0.30 1.20 -3.11
H 3.27 -0.09 -2.52
O 0.93 -1.38 -1.19
H 3.53 1.64 -2.79
C -2.31 -0.96 1.75
O -0.24 -2.05 1.29
H 1.81 2.85 0.23

Vibrational wavenumbers, cm⁻¹: 28, 32, 53, 74, 81, 131, 141, 153, 159, 168, 171, 185, 201, 214, 264, 277, 305, 324, 345, 414, 461, 485, 546, 606, 654, 679, 699, 705, 720, 760, 765, 798, 845, 865, 867, 880, 889, 911, 950, 1003, 1062, 1080, 1096, 1123, 1168, 1201, 1207, 1266, 1286, 1287, 1294, 1312, 1356, 1378, 1397, 1409, 1432, 1435, 1448, 1457, 1461, 1463, 1469, 1472, 1479, 1508, 1658, 1751, 2977, 3009, 3020, 3025, 3028, 3030, 3034, 3064, 3081, 3088, 3107, 3107, 3109, 3111, 3120, 3122, 3511, 3596, 3780
Zero-point energy: 697.9 kJ/mol
Entropy at 298.15 K (vibrations below 60 cm^-1 counted as 60): 550.7 J/(mol K)
Rotational constants (GHz): 1.702, 0.326, 0.314

C[Si](C)(C)CC(=O)C[C@H](O)C#N, C8H15NO2Si:

27
C8H15NO2Si
H -3.04 -1.10 1.71
H 0.50 2.77 0.44
H 0.42 -0.29 2.30
C -2.31 -1.90 1.61
C 1.01 0.71 0.54
C 1.68 2.29 -1.29
H -2.19 0.02 -1.07
H -2.03 -1.64 -1.63
C 1.23 3.44 -2.10
H -0.35 1.78 -0.73
H 1.26 -2.37 -0.19
C 0.37 -2.73 0.35
Si -0.88 -1.37 0.53
C 0.62 1.94 -0.26
O 2.12 0.23 0.43
H -0.81 0.84 1.66
C -0.04 0.10 1.40
H 3.19 1.84 -0.24
H -1.96 -2.18 2.60
C -1.50 -0.82 -1.15
N 0.82 4.32 -2.72
H -0.04 -3.57 -0.20
H -2.81 -2.76 1.17
H -0.68 -0.54 -1.81
H 1.81 1.45 -1.98
H 0.70 -3.09 1.32
O 2.91 2.64 -0.70

Vibrational wavenumbers, cm⁻¹: 24, 33, 53, 97, 128, 132, 147, 160, 166, 180, 200, 216, 221, 238, 259, 276, 350, 402, 504, 553, 567, 574, 601, 629, 680, 690, 699, 709, 723, 769, 820, 859, 864, 875, 889, 900, 957, 1042, 1070, 1127, 1145, 1213, 1234, 1277, 1293, 1295, 1301, 1345, 1389, 1436, 1455, 1457, 1459, 1460, 1462, 1469, 1474, 1477, 1730, 2301, 3022, 3026, 3030, 3031, 3048, 3052, 3097, 3108, 3110, 3113, 3115, 3116, 3118, 3121, 3748
Zero-point energy: 573.7 kJ/mol
Entropy at 298.15 K (vibrations below 60 cm^-1 counted as 60): 526.8 J/(mol K)
Rotational constants (GHz): 1.505, 0.385, 0.347

C[Si](C)(C)CC(=O)C[C@H](O)C(N)=O, C8H17NO3Si:

30
C8H17NO3Si
H -2.07 -1.15 0.35
C -3.14 1.76 0.75
H -0.80 3.32 -1.02
Si -1.46 1.24 0.13
C 0.44 -1.93 0.20
H -2.28 -0.56 -1.32
C -0.93 2.28 -1.32
H 0.01 1.92 -1.73
H -0.12 -2.85 0.35
H -3.13 2.81 1.07
C -0.29 -1.12 -0.84
H -0.46 0.71 2.35
C -1.62 -0.57 -0.45
C 1.88 -2.32 -0.14
H -1.68 2.25 -2.12
H -3.90 1.66 -0.03
H 2.07 -0.24 -1.63
H -0.14 2.38 1.87
H -3.45 1.16 1.61
H 0.41 -1.40 1.16
N 2.73 -0.16 -0.88
C 2.85 -1.16 0.01
H 3.01 -2.96 1.25
O 2.29 -3.35 0.73
C -0.20 1.35 1.50
O 0.19 -0.90 -1.94
H 1.91 -2.68 -1.17
H 0.80 1.07 1.16
H 3.39 0.60 -0.84
O 3.67 -1.16 0.92

Vibrational wavenumbers, cm⁻¹: 19, 32, 51, 71, 113, 137, 152, 160, 166, 173, 199, 207, 219, 229, 250, 257, 317, 342, 387, 430, 479, 503, 510, 600, 610, 655, 673, 680, 686, 698, 707, 723, 752, 768, 807, 824, 865, 870, 875, 904, 982, 1043, 1100, 1128, 1129, 1143, 1206, 1217, 1290, 1292, 1293, 1300, 1333, 1368, 1401, 1450, 1454, 1456, 1458, 1462, 1469, 1473, 1478, 1486, 1625, 1727, 1756, 3024, 3029, 3031, 3040, 3049, 3054, 3084, 3107, 3109, 3112, 3114, 3114, 3116, 3120, 3549, 3669, 3709
Zero-point energy: 649.9 kJ/mol
Entropy at 298.15 K (vibrations below 60 cm^-1 counted as 60): 546.9 J/(mol K)
Rotational constants (GHz): 1.189, 0.377, 0.364